Conformers, computed (isolated molecules, atoms numbered as in the SMILES, hydrogens last, ±0.4 kJ/mol)

COC(N)(CS)OC:

conformer	shape	energy above the lowest (kJ/mol)
1	C1-O2-C3-N4 -177°; O2-C3-N4-H12 -170°; O2-C3-C5-S6 59°; C3-C5-S6-H16 -54°; O2-C3-O7-C8 -59°	0.00
2	C1-O2-C3-N4 62°; O2-C3-N4-H12 70°; O2-C3-C5-S6 -175°; C3-C5-S6-H16 51°; O2-C3-O7-C8 57°	1.59
3	C1-O2-C3-N4 -63°; O2-C3-N4-H12 173°; O2-C3-C5-S6 166°; C3-C5-S6-H16 156°; O2-C3-O7-C8 -59°	7.13
4	C1-O2-C3-N4 -68°; O2-C3-N4-H12 66°; O2-C3-C5-S6 -64°; C3-C5-S6-H16 50°; O2-C3-O7-C8 169°	7.85
5	C1-O2-C3-N4 -60°; O2-C3-N4-H12 -42°; O2-C3-C5-S6 -176°; C3-C5-S6-H16 161°; O2-C3-O7-C8 62°	9.62

OB(O)/C=C(\S)C1CC1:

conformer	shape	energy above the lowest (kJ/mol)
1	H10-O1-B2-O3 179°; O1-B2-O3-H11 0°; O1-B2-C4-C5 -10°; C4-C5-S6-H13 144°; C4-C5-C7-C8 -96°	0.00
2	H10-O1-B2-O3 178°; O1-B2-O3-H11 0°; O1-B2-C4-C5 -13°; C4-C5-S6-H13 149°; C4-C5-C7-C8 24°	4.37
3	H10-O1-B2-O3 179°; O1-B2-O3-H11 0°; O1-B2-C4-C5 -8°; C4-C5-S6-H13 140°; C4-C5-C7-C8 29°	5.15